**Bond dissociation enthalpy by substituent, calculated (gas phase, 298.15 K, ±2 kJ/mol)**

substituent,molecule,product,bond dissociation enthalpy (kJ/mol)
allyl,C=CCC(CO)Cc1ccc(C)cc1,C=CC[CH]Cc1ccc(C)cc1 + [CH2]O,362.2
2-thienyl,Cc1ccc(CC(CO)c2cccs2)cc1,Cc1ccc(C[CH]c2cccs2)cc1 + [CH2]O,307.9
2-hydroxyethyl,Cc1ccc(CC(CO)CCO)cc1,Cc1ccc(C[CH]CCO)cc1 + [CH2]O,362.3
isopropyl,Cc1ccc(CC(CO)C(C)C)cc1,Cc1ccc(C[CH]C(C)C)cc1 + [CH2]O,355.2
ethynyl,C#CC(CO)Cc1ccc(C)cc1,C#C[CH]Cc1ccc(C)cc1 + [CH2]O,322.6
aminomethyl,Cc1ccc(CC(CN)CO)cc1,Cc1ccc(C[CH]CN)cc1 + [CH2]O,370.3
cyclobutyl,Cc1ccc(CC(CO)C2CCC2)cc1,Cc1ccc(C[CH]C2CCC2)cc1 + [CH2]O,357.7
dimethylphosphino,Cc1ccc(CC(CO)P(C)C)cc1,Cc1ccc(C[CH]P(C)C)cc1 + [CH2]O,342.3